**Tautomers (calculated, isolated molecules, 298.15 K, from a machine-learned potential, ±1.4 kJ/mol)**

tautomer A: tautomer B | ΔH (A to B) (kJ/mol) | ΔG (A to B) (kJ/mol)
O=C1CC(S)CN1: OC1=CC(S)CN1 | 101.1 | 101.4
O=C1CC(S)CN1: OC1=NCC(S)C1 | 46.2 | 46.9